Proton affinities, calculated (isolated molecules, 298.15 K, ±2 kJ/mol):

N#CC(CC=O)c1ccc(F)cc1:

ion formed: atom, proton affinity (kJ/mol)
- [NH+]#CC(CC=O)c1ccc(F)cc1: N, 812
- N#CC(CC=[OH+])c1ccc(F)cc1: O, 771

C#CN1CCC(C(F)(F)F)C1:

- C#C[NH+]1CCC(C(F)(F)F)C1: N, 864

CC(=O)Oc1cccc([N+](=O)[O-])n1:

- CC(=O)Oc1cccc([N+](=O)[O-])[nH+]1: N, 889
- CC(=[OH+])Oc1cccc([N+](=O)[O-])n1: O, 855